Bonds broken and formed (calculated, gas phase, 298.15 K, bond dissociation enthalpies in kcal/mol, ±0.5 kcal/mol)

CC(=O)OC=C(O)Cc1ccncc1 + N (ammonia) → CC(=O)OC=C(N)O + Cc1ccncc1: ΔH 5.8 kcal/mol
  broken: C-C in CC(=O)OC=C(O)Cc1ccncc1 91.2, N-H in N (ammonia) 107.2
  formed: C-N in CC(=O)OC=C(N)O 101.8, C-H in Cc1ccncc1 90.8

CC(=O)OCC(O)=CC1CCC1 + Cl (hydrogen chloride) → CC(=O)OCl + CC(O)=CC1CCC1: ΔH 44.8 kcal/mol
  broken: O-C in CC(=O)OCC(O)=CC1CCC1 76.8, Cl-H in Cl (hydrogen chloride) 103.0
  formed: O-Cl in CC(=O)OCl 47.0, C-H in CC(O)=CC1CCC1 88.0

CC(C)CC(O)=CC=O + O (water) → CC(C)CC(O)=CC(=O)O + [H][H] (hydrogen): ΔH -4.0 kcal/mol
  broken: C-H in CC(C)CC(O)=CC=O 93.5, O-H in O (water) 118.6
  formed: C-O in CC(C)CC(O)=CC(=O)O 112.0, H-H in [H][H] (hydrogen) 104.1

CC(O)=CB(O)O + Br (hydrogen bromide) → OB(O)C=C(O)CBr + [H][H] (hydrogen): ΔH 16.6 kcal/mol
  broken: C-H in CC(O)=CB(O)O 90.7, Br-H in Br (hydrogen bromide) 87.2
  formed: C-Br in OB(O)C=C(O)CBr 57.2, H-H in [H][H] (hydrogen) 104.1

CC(O)=CBr + O (water) → OO (hydrogen peroxide) + CC=CBr: ΔH 71.6 kcal/mol
  broken: O-C in CC(O)=CBr 109.1, O-H in O (water) 118.6
  formed: O-O in OO (hydrogen peroxide) 50.1, C-H in CC=CBr 106.0

CC(O)=CC(N)=O + BrBr (bromine) → CC(O)=CC(=O)Br + NBr: ΔH 24.9 kcal/mol
  broken: C-N in CC(O)=CC(N)=O 102.1, Br-Br in BrBr (bromine) 46.0
  formed: C-Br in CC(O)=CC(=O)Br 71.1, N-Br in NBr 52.1

CC(O)=CC1CCC1 + O (water) → CC(O)=CO + C1CCC1 (cyclobutane): ΔH 12.6 kcal/mol
  broken: C-C in CC(O)=CC1CCC1 102.7, O-H in O (water) 118.6
  formed: C-O in CC(O)=CO 108.9, C-H in C1CCC1 (cyclobutane) 99.8